Bond lengths and angles, calculated (gas phase, atoms numbered as in the SMILES, hydrogens last)

C=C[C@H]1CCC[C@@H]1c1ccccc1:

bond	length (Å)
C1=C2	1.332
C2-C3	1.491
C3-C4	1.529
C4-C5	1.526
C5-C6	1.538
C6-C7	1.554
C7-C8	1.504
C8:C9	1.398
C9:C10	1.388
C10:C11	1.392
C11:C12	1.389
C12:C13	1.393
C7-C3	1.550
C13:C8	1.393

angle	value (degrees)
C1-C2-C3	124.7
C2-C3-C4	114.9
C2-C3-C7	112.9
C4-C3-C7	103.0
C3-C4-C5	102.8
C4-C5-C6	104.2
C5-C6-C7	106.2
C6-C7-C8	115.0
C6-C7-C3	105.0
C8-C7-C3	112.9
C7-C8-C9	120.6
C7-C8-C13	121.1
C9-C8-C13	118.3
C8-C9-C10	121.0

CC(=O)[C@H]1CCC[C@H]1Br:

bond	length (Å)
C1-C2	1.507
C2=O3	1.210
C2-C4	1.518
C4-C5	1.533
C5-C6	1.547
C6-C7	1.536
C7-C8	1.518
C8-Br9	1.965
C8-C4	1.528

angle	value (degrees)
C1-C2-O3	122.0
C1-C2-C4	116.7
O3-C2-C4	121.3
C2-C4-C5	115.2
C2-C4-C8	115.9
C5-C4-C8	104.7
C4-C5-C6	105.8
C5-C6-C7	105.7
C6-C7-C8	104.4
C7-C8-Br9	109.6
C7-C8-C4	102.9
Br9-C8-C4	110.3

CC(=O)[C@H]1CCC[C@@H]1Br:

bond	length (Å)
C1-C2	1.506
C2=O3	1.212
C2-C4	1.518
C4-C5	1.561
C5-C6	1.534
C6-C7	1.525
C7-C8	1.519
C8-Br9	1.963
C8-C4	1.531

angle	value (degrees)
C1-C2-O3	122.1
C1-C2-C4	115.8
O3-C2-C4	122.1
C2-C4-C5	109.3
C2-C4-C8	111.4
C5-C4-C8	105.6
C4-C5-C6	105.5
C5-C6-C7	103.4
C6-C7-C8	103.4
C7-C8-Br9	110.1
C7-C8-C4	105.0
Br9-C8-C4	109.8

CC(=O)[C@H]1CCC[C@@H]1C(=O)OO:

bond	length (Å)
C1-C2	1.506
C2=O3	1.212
C2-C4	1.518
C4-C5	1.554
C5-C6	1.526
C6-C7	1.523
C7-C8	1.543
C8-C9	1.497
C9=O10	1.209
C9-O11	1.345
O11-O12	1.438
C8-C4	1.538

angle	value (degrees)
C1-C2-O3	121.9
C1-C2-C4	115.8
O3-C2-C4	122.3
C2-C4-C5	109.0
C2-C4-C8	112.4
C5-C4-C8	105.4
C4-C5-C6	104.2
C5-C6-C7	102.7
C6-C7-C8	102.5
C7-C8-C9	111.1
C7-C8-C4	106.0
C9-C8-C4	112.6
C8-C9-O10	127.5
C8-C9-O11	110.6

CC(=O)[C@H]1CCC[C@H]1C(C)(C)C:

bond	length (Å)
C1-C2	1.508
C2=O3	1.214
C2-C4	1.518
C4-C5	1.540
C5-C6	1.541
C6-C7	1.543
C7-C8	1.536
C8-C9	1.540
C9-C10	1.529
C9-C11	1.531
C9-C12	1.529
C8-C4	1.547

angle	value (degrees)
C1-C2-O3	121.3
C1-C2-C4	116.7
O3-C2-C4	121.9
C2-C4-C5	109.0
C2-C4-C8	115.4
C5-C4-C8	101.1
C4-C5-C6	105.3
C5-C6-C7	106.0
C6-C7-C8	105.5
C7-C8-C9	117.0
C7-C8-C4	103.8
C9-C8-C4	119.4
C8-C9-C10	114.1
C8-C9-C11	107.9

CC(=O)[C@H]1CCC[C@@H]1C(F)(F)F:

bond	length (Å)
C1-C2	1.505
C2=O3	1.211
C2-C4	1.517
C4-C5	1.543
C5-C6	1.525
C6-C7	1.528
C7-C8	1.543
C8-C9	1.503
C9-F10	1.345
C9-F11	1.338
C9-F12	1.341
C8-C4	1.540

angle	value (degrees)
C1-C2-O3	122.2
C1-C2-C4	116.0
O3-C2-C4	121.7
C2-C4-C5	111.0
C2-C4-C8	113.7
C5-C4-C8	104.6
C4-C5-C6	103.1
C5-C6-C7	103.0
C6-C7-C8	104.8
C7-C8-C9	112.1
C7-C8-C4	106.5
C9-C8-C4	110.9
C8-C9-F10	112.3
C8-C9-F11	111.9